Computed geometry (gas phase, Å, at the energy minimum):

19
C9H8OS
C 0.8497 -1.5903 -0.1529
O -4.0388 0.5888 2.6215
C 1.3965 -0.4122 -0.8082
H -0.6666 0.4831 0.8142
H -0.3181 0.7579 -1.4107
C -0.2634 -1.6416 0.6086
H -2.6945 -1.5658 1.8816
C 2.9573 1.2236 -1.8246
C -2.2410 -0.6096 1.6537
S 3.1034 -0.2725 -1.0145
H 1.3987 -2.5122 -0.3010
C -1.0609 -0.5074 1.0132
H 1.3394 2.5106 -2.4435
H 3.8360 1.7442 -2.1649
C 0.7562 0.6674 -1.3714
C -2.9655 0.5944 2.0579
H -0.5763 -2.6093 0.9807
H -2.4623 1.5470 1.8091
C 1.6503 1.6040 -1.9487

Structure: O=C/C=C/C=C\c1cccs1